Vibrations of CC(C)OO, C3H8O2 (computed, gas phase, harmonic)

Harmonic vibrations (cm^-1): 136, 200, 213, 253, 290, 351, 469, 500, 829, 899, 934, 955, 963, 1154, 1188, 1204, 1346, 1373, 1383, 1413, 1418, 1489, 1495, 1502, 1521, 3042, 3046, 3050, 3119, 3130, 3138, 3142, 3791
Zero-point energy: 3.034 eV
Entropy at 298.15 K (vibrations below 60 cm^-1 counted as 60): 327.7 J/(mol K)
Rotational constants (GHz): 7.908, 3.880, 2.875